Vibrations (computed, gas phase, harmonic)

CC(=O)CC=C(C)C, C7H12O

Frequencies (harmonic, cm-1): 46, 48, 99, 128, 138, 194, 267, 303, 368, 403, 448, 481, 545, 609, 782, 805, 870, 906, 967, 988, 1014, 1040, 1064, 1103, 1130, 1164, 1243, 1277, 1300, 1377, 1391, 1419, 1425, 1469, 1478, 1481, 1487, 1497, 1500, 1505, 1724, 1775, 3026, 3030, 3042, 3066, 3083, 3085, 3114, 3122, 3128, 3142, 3150, 3164
Zero-point energy: 109.2 kcal/mol
Entropy at 298.15 K (vibrations below 60 cm^-1 counted as 60): 411.8 J/(mol K)
Rotational constants (GHz): 3.720, 1.076, 0.980

CC(=O)C/C=C(/C)C(=O)O, C7H10O3

Frequencies (harmonic, cm-1): 4, 26, 80, 94, 119, 192, 222, 251, 312, 317, 360, 450, 454, 545, 593, 615, 626, 752, 782, 819, 861, 921, 960, 1033, 1057, 1080, 1116, 1159, 1188, 1216, 1226, 1316, 1367, 1398, 1408, 1424, 1430, 1474, 1486, 1488, 1504, 1700, 1778, 1784, 3043, 3048, 3049, 3072, 3116, 3116, 3139, 3166, 3169, 3776
Zero-point energy: 101.0 kcal/mol
Entropy at 298.15 K (vibrations below 60 cm^-1 counted as 60): 440.5 J/(mol K)
Rotational constants (GHz): 2.731, 0.660, 0.537

CC(=O)C/C=C(/C)C(C)(C)C, C10H18O

Frequencies (harmonic, cm-1): 25, 56, 83, 100, 140, 199, 206, 238, 254, 275, 294, 318, 340, 358, 379, 391, 423, 449, 504, 548, 587, 604, 674, 784, 839, 865, 887, 947, 950, 960, 982, 1027, 1040, 1046, 1058, 1074, 1107, 1154, 1210, 1245, 1253, 1262, 1287, 1302, 1393, 1398, 1403, 1405, 1418, 1435, 1472, 1474, 1483, 1486, 1488, 1494, 1495, 1507, 1514, 1522, 1532, 1695, 1770, 3024, 3030, 3032, 3034, 3040, 3043, 3095, 3097, 3100, 3111, 3113, 3122, 3124, 3126, 3132, 3152, 3164, 3165
Zero-point energy: 162.7 kcal/mol
Entropy at 298.15 K (vibrations below 60 cm^-1 counted as 60): 473.9 J/(mol K)
Rotational constants (GHz): 1.690, 0.677, 0.586

CC(=O)C/C=C(\C)C(C)=O, C8H12O2

Frequencies (harmonic, cm-1): 9, 34, 69, 97, 107, 111, 162, 192, 251, 267, 344, 405, 413, 460, 503, 577, 602, 618, 754, 790, 866, 903, 936, 966, 1018, 1038, 1052, 1071, 1110, 1152, 1190, 1225, 1286, 1349, 1386, 1400, 1409, 1432, 1442, 1474, 1481, 1483, 1487, 1490, 1491, 1705, 1729, 1781, 3011, 3044, 3052, 3053, 3078, 3114, 3116, 3125, 3146, 3165, 3165, 3196
Zero-point energy: 114.9 kcal/mol
Entropy at 298.15 K (vibrations below 60 cm^-1 counted as 60): 459.7 J/(mol K)
Rotational constants (GHz): 2.767, 0.610, 0.510

CC(=O)C/C=C(/C)C(C)C, C9H16O

Frequencies (harmonic, cm-1): 29, 54, 64, 96, 115, 174, 200, 209, 245, 269, 300, 312, 367, 402, 461, 522, 547, 580, 628, 719, 794, 858, 870, 925, 934, 973, 974, 1033, 1053, 1058, 1061, 1119, 1138, 1170, 1205, 1248, 1274, 1306, 1345, 1357, 1393, 1398, 1404, 1415, 1422, 1471, 1484, 1485, 1491, 1493, 1497, 1506, 1513, 1518, 1704, 1770, 3032, 3033, 3037, 3042, 3056, 3075, 3095, 3107, 3111, 3113, 3114, 3121, 3122, 3125, 3147, 3162
Zero-point energy: 145.0 kcal/mol
Entropy at 298.15 K (vibrations below 60 cm^-1 counted as 60): 461.7 J/(mol K)
Rotational constants (GHz): 1.958, 0.837, 0.723

CC(=O)C/C=C(\C)C(F)(F)F, C7H9F3O

Frequencies (harmonic, cm-1): 32, 45, 57, 70, 112, 121, 199, 213, 282, 336, 384, 405, 411, 486, 527, 579, 601, 618, 657, 776, 797, 888, 911, 959, 1030, 1052, 1073, 1086, 1133, 1171, 1192, 1218, 1260, 1305, 1347, 1393, 1398, 1435, 1471, 1482, 1488, 1494, 1511, 1730, 1775, 3044, 3051, 3066, 3115, 3115, 3132, 3162, 3167, 3194
Zero-point energy: 95.1 kcal/mol
Entropy at 298.15 K (vibrations below 60 cm^-1 counted as 60): 460.3 J/(mol K)
Rotational constants (GHz): 2.053, 0.574, 0.535